Enthalpies of homolysis, calculated (isolated molecules, 298.15 K, ±1.9 kJ/mol)

**C1SCC(C2CC2)S1**

bond	radicals formed	enthalpy of homolysis (kJ/mol)
C-H	[CH]1CC1C1CSCS1 + [H]	455.3
C-H	C1SCC([C]2CC2)S1 + [H]	440.5
C-H	[CH]1SCSC1C1CC1 + [H]	382.3
C-C	[CH]1CSCS1 + [CH]1CC1	379.6
C-H	C1SC[C](C2CC2)S1 + [H]	378.7
C-H	[CH]1SCC(C2CC2)S1 + [H]	361.9

**C=C(C)C1CSCS1**

bond	radicals formed	enthalpy of homolysis (kJ/mol)
C-H	[CH]=C(C)C1CSCS1 + [H]	466.9
C-C	C=[C]C1CSCS1 + [CH3]	415.6
C-H	C=C(C)C1[CH]SCS1 + [H]	379.9
C-C	C=[C]C + [CH]1CSCS1	378.8
C-H	[CH2]C(=C)C1CSCS1 + [H]	375.4
C-H	C=C(C)C1CS[CH]S1 + [H]	366.4
C-H	C=C(C)[C]1CSCS1 + [H]	336.3

**C=CC1CSCS1**

bond	radicals formed	enthalpy of homolysis (kJ/mol)
C-H	[CH]=CC1CSCS1 + [H]	466.4
C-H	C=[C]C1CSCS1 + [H]	451.3
C-C	[CH]=C + [CH]1CSCS1	387.1
C-H	C=CC1[CH]SCS1 + [H]	381.5
C-H	C=CC1CS[CH]S1 + [H]	364.0
C-H	C=C[C]1CSCS1 + [H]	333.8

**C=CCC1CSCS1**

bond	radicals formed	enthalpy of homolysis (kJ/mol)
C-H	[CH]=CCC1CSCS1 + [H]	466.8
C-H	C=[C]CC1CSCS1 + [H]	451.6
C-C	[CH]=C + [CH2]C1CSCS1	417.4
C-H	C=CCC1[CH]SCS1 + [H]	385.0
C-H	C=CC[C]1CSCS1 + [H]	383.2
C-H	C=CCC1CS[CH]S1 + [H]	361.6
C-H	C=C[CH]C1CSCS1 + [H]	358.3
C-C	[CH2]C=C + [CH]1CSCS1	281.7

**CC#CC1CSCS1**

bond	radicals formed	enthalpy of homolysis (kJ/mol)
C-C	[CH3] + [C]#CC1CSCS1	526.7
C-C	[C]#CC + [CH]1CSCS1	477.5
C-H	CC#CC1[CH]SCS1 + [H]	386.0
C-H	[CH2]C#CC1CSCS1 + [H]	379.5
C-H	CC#CC1CS[CH]S1 + [H]	363.0
C-H	CC#C[C]1CSCS1 + [H]	339.9

**CC(=O)C1CSCS1**

bond	radicals formed	enthalpy of homolysis (kJ/mol)
C-H	[CH2]C(=O)C1CSCS1 + [H]	402.2
C-H	CC(=O)C1[CH]SCS1 + [H]	380.5
C-H	CC(=O)C1CS[CH]S1 + [H]	365.1
C-C	[CH3] + O=[C]C1CSCS1	357.5
C-H	CC(=O)[C]1CSCS1 + [H]	337.4
C-C	C[C]=O + [CH]1CSCS1	310.8